## Computed bond lengths and angles (gas phase, atoms numbered as in the SMILES, hydrogens last)

### CO/C=C\[C@@H](O)[C@@H]1CO1

bond	length (Å)
C1-O2	1.418
O2-C3	1.360
C3=C4	1.332
C4-C5	1.493
C5-O6	1.415
C5-C7	1.514
C7-C8	1.457
C8-O9	1.440
O9-C7	1.431

angle	value (degrees)
C1-O2-C3	113.8
O2-C3-C4	122.0
C3-C4-C5	124.0
C4-C5-O6	108.3
C4-C5-C7	110.5
O6-C5-C7	110.4
C5-C7-C8	121.3
C5-C7-O9	114.7
C8-C7-O9	59.8
C7-C8-O9	59.2
C8-O9-C7	61.0

### CO/C=C\[C@@H](O)CCl

bond	length (Å)
C1-O2	1.419
O2-C3	1.360
C3=C4	1.332
C4-C5	1.496
C5-O6	1.414
C5-C7	1.519
C7-Cl8	1.793

angle	value (degrees)
C1-O2-C3	114.0
O2-C3-C4	121.3
C3-C4-C5	123.1
C4-C5-O6	107.4
C4-C5-C7	109.5
O6-C5-C7	111.4
C5-C7-Cl8	110.2

### CO/C=C/[C@@H](O)CN

bond	length (Å)
C1-O2	1.415
O2-C3	1.352
C3=C4	1.335
C4-C5	1.490
C5-O6	1.417
C5-C7	1.525
C7-N8	1.463

angle	value (degrees)
C1-O2-C3	115.5
O2-C3-C4	127.9
C3-C4-C5	121.3
C4-C5-O6	109.0
C4-C5-C7	111.6
O6-C5-C7	109.1
C5-C7-N8	108.8

### CO/C=C/[C@@H](O)F

bond	length (Å)
C1-O2	1.416
O2-C3	1.346
C3=C4	1.336
C4-C5	1.494
C5-O6	1.382
C5-F7	1.387

angle	value (degrees)
C1-O2-C3	116.0
O2-C3-C4	127.2
C3-C4-C5	122.0
C4-C5-O6	112.6
C4-C5-F7	109.5
O6-C5-F7	109.5